Reaction thermochemistry (calculated, isolated molecules, 298.15 K, ±0.7 kcal/mol)

reaction	reaction enthalpy (kcal/mol)	ΔG (kcal/mol)	log10 K
CN(C)CC=CC(=O)CBr + hydrogen bromide, Br = CN(C)CCC(Br)C(=O)CBr	-15.1	-4.0	2.9
CN(C)CC=CC(=O)CBr + water, O = CN(C)CCC(O)C(=O)CBr	-12.5	-0.3	0.2
CN(C)CC=CC(=O)CBr + methane, C = CC=CC(=O)CBr + trimethylamine, CN(C)C	3.3	1.1	-0.8
CN(C)CC=CC(=O)CBr + hydrogen chloride, Cl = CN(C)CC=CC(=O)CCl + hydrogen bromide, Br	2.9	2.6	-1.9
CC(=O)OC(C)CCCc1ccccc1 + chlorine, ClCl = CC(=O)OC(C)CCCc1ccccc1Cl + hydrogen chloride, Cl	-29.7	-28.7	21.0
CC(=O)OC(C)CCCc1ccccc1 + water, O = acetic acid, CC(=O)O + CC(O)CCCc1ccccc1	4.7	2.7	-2.0
CC(=O)OC(C)CCCc1ccccc1 + chlorine, ClCl = CC(=O)OC(C)C(Cl)CCc1ccccc1 + hydrogen chloride, Cl	-30.3	-29.6	21.7
CC(=O)OC(C)CCCc1ccccc1 + nitric acid, O[N+](=O)[O-] = CC(=O)OC(C)CCCc1cccc([N+](=O)[O-])c1 + water, O	-30.8	-29.0	21.2